Proton affinities, computed (gas phase, 298.15 K, ±0.03 eV)

CC(=O)Nc1cc(Br)oc1C#N

ion formed	atom	proton affinity (eV)
CC(=O)Nc1cc(Br)oc1C#[NH+]	N	8.807
CC(=[OH+])Nc1cc(Br)oc1C#N	O	8.679

CC(=O)Nc1cc(C(C)C)c(F)o1

ion formed	atom	proton affinity (eV)
CC(=[OH+])Nc1cc(C(C)C)c(F)o1	O	9.101

CC(=O)Nc1cc(C(F)(F)F)c([N+](=O)[O-])o1

ion formed	atom	proton affinity (eV)
CC(=[OH+])Nc1cc(C(F)(F)F)c([N+](=O)[O-])o1	O	8.456

CC(=O)Nc1cc(C2CC2)c(F)o1

ion formed	atom	proton affinity (eV)
CC(=[OH+])Nc1cc(C2CC2)c(F)o1	O	9.129

CC(=O)Nc1cc(C2CC2)oc1C(N)=O

ion formed	atom	proton affinity (eV)
CC(=O)Nc1cc(C2CC2)oc1C(N)=[OH+]	O	9.791

CC(=O)Nc1cc(CN)c(C(F)(F)F)o1

ion formed	atom	proton affinity (eV)
CC(=O)Nc1cc(C[NH3+])c(C(F)(F)F)o1	N	9.528
CC(=[OH+])Nc1cc(CN)c(C(F)(F)F)o1	O	9.034